# Calculated electron affinities of radicals (isolated molecules, 298.15 K, machine-learned potential, ±0.02 eV)

| radical | anion | electron affinity (eV) |
| --- | --- | --- |
| CCc1cnccc1C[NH] | CCc1cnccc1C[NH-] | 1.352 |